**Conformers, calculated (gas phase, atoms numbered as in the SMILES, hydrogens last, from a machine-learned potential, ±0.1 kcal/mol)**

**OC(O)(Cc1ccccc1)Cc1cccs1**

conformer: shape | relative energy (kcal/mol)
1: H17-O1-C2-O3 -65°; O1-C2-O3-H18 -60°; O1-C2-C4-C5 67°; C2-C4-C5-C6 94°; O1-C2-C11-C12 -52° | 0.00
2: H17-O1-C2-O3 -46°; O1-C2-O3-H18 -74°; O1-C2-C4-C5 174°; C2-C4-C5-C6 -105°; O1-C2-C11-C12 70° | 0.68
3: H17-O1-C2-O3 -46°; O1-C2-O3-H18 -68°; O1-C2-C4-C5 68°; C2-C4-C5-C6 -84°; O1-C2-C11-C12 65° | 1.26
4: H17-O1-C2-O3 -84°; O1-C2-O3-H18 60°; O1-C2-C4-C5 -68°; C2-C4-C5-C6 75°; O1-C2-C11-C12 -56° | 1.57
5: H17-O1-C2-O3 -62°; O1-C2-O3-H18 -58°; O1-C2-C4-C5 -68°; C2-C4-C5-C6 73°; O1-C2-C11-C12 176° | 2.04

**C=C(C)[C@@H](O)/C=C/C(=O)CCl**

1: C1-C2-C4-O5 120°; C2-C4-O5-H18 -56°; C2-C4-C6-C7 -117°; C6-C7-C8-O9 5°; C7-C8-C10-Cl11 55° | 0.00
2: C1-C2-C4-O5 118°; C2-C4-O5-H18 -58°; C2-C4-C6-C7 -123°; C6-C7-C8-O9 -3°; C7-C8-C10-Cl11 -54° | 0.15
3: C1-C2-C4-O5 122°; C2-C4-O5-H18 -59°; C2-C4-C6-C7 -120°; C6-C7-C8-O9 -175°; C7-C8-C10-Cl11 70° | 0.71
4: C1-C2-C4-O5 -109°; C2-C4-O5-H18 52°; C2-C4-C6-C7 -124°; C6-C7-C8-O9 176°; C7-C8-C10-Cl11 -69° | 0.96
5: C1-C2-C4-O5 -15°; C2-C4-O5-H18 -52°; C2-C4-C6-C7 -119°; C6-C7-C8-O9 4°; C7-C8-C10-Cl11 54° | 0.96

**C=C(C)[C@@H](O)/C=C\C(=O)CCl**

1: C1-C2-C4-O5 -6°; C2-C4-O5-H18 -166°; C2-C4-C6-C7 161°; C6-C7-C8-O9 20°; C7-C8-C10-Cl11 48°; hydrogen bond O5-H···O9 2.05 Å | 0.00
2: C1-C2-C4-O5 133°; C2-C4-O5-H18 -167°; C2-C4-C6-C7 169°; C6-C7-C8-O9 15°; C7-C8-C10-Cl11 -57°; hydrogen bond O5-H···O9 1.98 Å | 0.21
3: C1-C2-C4-O5 -12°; C2-C4-O5-H18 -59°; C2-C4-C6-C7 101°; C6-C7-C8-O9 -15°; C7-C8-C10-Cl11 -53° | 0.60
4: C1-C2-C4-O5 120°; C2-C4-O5-H18 -59°; C2-C4-C6-C7 86°; C6-C7-C8-O9 -3°; C7-C8-C10-Cl11 56° | 0.82
5: C1-C2-C4-O5 119°; C2-C4-O5-H18 -59°; C2-C4-C6-C7 83°; C6-C7-C8-O9 1°; C7-C8-C10-Cl11 56° | 0.83

**C=CCCNC(=O)[C@@H](N)Oc1ccccc1**

1: C1-C2-C3-C4 -109°; C2-C3-C4-N5 63°; C3-C4-N5-C6 113°; C4-N5-C6-O7 7°; N5-C6-C8-N9 -94° | 0.00
2: C1-C2-C3-C4 115°; C2-C3-C4-N5 177°; C3-C4-N5-C6 -81°; C4-N5-C6-O7 -3°; N5-C6-C8-N9 -135° | 1.16
3: C1-C2-C3-C4 -115°; C2-C3-C4-N5 -175°; C3-C4-N5-C6 81°; C4-N5-C6-O7 1°; N5-C6-C8-N9 -136° | 1.23
4: C1-C2-C3-C4 118°; C2-C3-C4-N5 -60°; C3-C4-N5-C6 100°; C4-N5-C6-O7 3°; N5-C6-C8-N9 -158°; hydrogen bond N9-H···O7 2.17 Å | 1.25
5: C1-C2-C3-C4 2°; C2-C3-C4-N5 -180°; C3-C4-N5-C6 -79°; C4-N5-C6-O7 4°; N5-C6-C8-N9 -85° | 1.84

**NS(=O)(=O)c1ncc(C(=O)O)c(O)n1**

1: H15-N1-S2-O3 -179°; N1-S2-C5-N6 -171°; C7-C8-C9-O10 180°; C8-C9-O11-H18 -180°; C8-C12-O13-H19 0°; hydrogen bond O13-H···O10 1.76 Å | 0.00
2: H15-N1-S2-O3 178°; N1-S2-C5-N6 -13°; C7-C8-C9-O10 -180°; C8-C9-O11-H18 180°; C8-C12-O13-H19 0°; hydrogen bond O13-H···O10 1.77 Å | 0.68
3: H15-N1-S2-O3 -19°; N1-S2-C5-N6 138°; C7-C8-C9-O10 180°; C8-C9-O11-H18 180°; C8-C12-O13-H19 0°; hydrogen bond O13-H···O10 1.77 Å | 1.68
4: H15-N1-S2-O3 4°; N1-S2-C5-N6 180°; C7-C8-C9-O10 0°; C8-C9-O11-H18 -180°; C8-C12-O13-H19 0° | 6.30
5: H15-N1-S2-O3 -2°; N1-S2-C5-N6 1°; C7-C8-C9-O10 0°; C8-C9-O11-H18 180°; C8-C12-O13-H19 0° | 6.52

**OC[C@@H]1C[N@@]1[SiH3]**

1: H7-O1-C2-C3 41°; O1-C2-C3-C4 34° | 0.00
2: H7-O1-C2-C3 -59°; O1-C2-C3-C4 139° | 1.01
3: H7-O1-C2-C3 61°; O1-C2-C3-C4 -91° | 2.38
4: H7-O1-C2-C3 -173°; O1-C2-C3-C4 -90° | 2.91